A distorted molecule, computed positions (Å), displacements from the relaxed shape (Å), forces (eV/Å, ±0.009) and work on the way back, half of force times distance (eV). Atoms in the order of the SMILES, hydrogens last

# CCN(C(=O)O)S(C)(=O)=O

19
positions, displacements, forces, work
C -2.567 0.213 0.178 -0.108 0.019 0.054 3.922 -6.272 -0.556 0.286
C -1.067 0.112 0.978 0.035 -0.042 0.184 -2.236 5.329 -7.699 0.859
N -0.048 0.541 -0.228 -0.038 0.189 -0.042 -1.317 -10.788 2.688 1.051
C 0.293 1.731 -0.581 -0.012 0.030 -0.082 -1.163 1.416 0.866 0.007
O -0.255 2.586 0.016 0.024 -0.007 -0.031 -0.921 3.807 1.074 0.041
O 1.073 1.806 -1.555 -0.175 -0.103 -0.149 -3.631 13.607 -0.185 0.369
S 0.833 -0.907 -0.698 -0.009 0.074 -0.060 2.883 -0.455 -1.071 -0.002
C 2.021 -1.128 0.654 0.005 0.082 0.001 -0.061 2.379 1.854 -0.098
O 1.718 -0.482 -1.875 0.149 0.164 -0.046 -2.750 -2.105 2.782 0.441
O 0.124 -2.217 -0.664 0.174 -0.130 -0.028 0.612 3.629 -0.559 0.175
H -2.710 -0.787 -0.724 -0.167 -0.183 -0.113 0.711 2.793 3.065 0.488
H -3.155 -0.002 1.001 0.088 -0.068 0.132 -2.236 0.180 0.960 0.041
H -2.645 1.029 -0.417 -0.037 -0.124 -0.049 -0.430 2.836 -0.924 0.145
H -0.944 0.959 1.558 0.061 0.019 0.022 -0.065 1.098 1.819 -0.028
H -0.888 -0.804 1.293 0.054 0.005 0.021 1.128 -3.953 1.503 -0.036
H 1.465 1.111 -1.710 -0.063 0.046 0.098 6.357 -11.275 -3.124 0.613
H 2.580 -1.979 0.430 0.000 0.128 0.019 0.840 -1.398 -0.793 0.097
H 2.767 -0.265 0.871 0.099 0.077 0.184 -1.588 -1.141 -0.875 0.203
H 1.518 -1.360 1.620 0.034 -0.020 0.029 -0.051 0.313 -0.825 0.016

Sum of the work: 4.668 eV. Energy above the relaxed shape: 5.059 eV